# Deprotonation enthalpies (computed, isolated molecules, 298.15 K, from a machine-learned potential, ±0.4 kcal/mol)

## NC(=O)C1=CC1c1ccc(N)cc1

ion formed	atom	deprotonation enthalpy (kcal/mol)
[NH-]C(=O)C1=CC1c1ccc(N)cc1	N	354.1
[NH-]c1ccc(C2C=C2C(N)=O)cc1	N	358.7

## OCc1nnn[nH]1

ion formed	atom	deprotonation enthalpy (kcal/mol)
OCc1nnn[n-]1	N	325.5
[O-]Cc1nnn[nH]1	O	349.3

## N#CCC1CN1

ion formed	atom	deprotonation enthalpy (kcal/mol)
N#C[CH-]C1CN1	C	364.9
N#CCC1C[N-]1	N	374.7